Reaction thermochemistry (computed, isolated molecules, 298.15 K, ±3 kJ/mol)

reaction	type	heat of reaction (kJ/mol)
OCc1ccc2cc(Cl)oc2c1 + methane, C = methanol, CO + Cc1ccc2cc(Cl)oc2c1	exchange of groups with methane	19.8
OCc1ccc2cc(Cl)oc2c1 + chlorine, ClCl = OCc1cc(Cl)c2cc(Cl)oc2c1 + hydrogen chloride, Cl	chlorination of the aromatic ring	-122.4
OCc1ccc2cc(Cl)oc2c1 + chlorine, ClCl = OC(Cl)c1ccc2cc(Cl)oc2c1 + hydrogen chloride, Cl	chlorination of a saturated carbon	-138.2
OCc1ccc2cc(Cl)oc2c1 = O=Cc1ccc2cc(Cl)oc2c1 + hydrogen, [H][H]	loss of hydrogen from the alcohol	56.0
OCc1ccc2cc(Cl)oc2c1 + nitric acid, O[N+](=O)[O-] = O=[N+]([O-])c1cc2cc(Cl)oc2cc1CO + water, O	nitration of the aromatic ring with nitric acid	-122.1
OCc1ccc2cc(Cl)oc2c1 + chlorine, ClCl = OCc1ccc2cc(Cl)oc2c1Cl + hydrogen chloride, Cl	chlorination of the aromatic ring	-113.1
OCc1ccc2cc(Cl)oc2c1 + nitric acid, O[N+](=O)[O-] = O=[N+]([O-])c1c(CO)ccc2cc(Cl)oc12 + water, O	nitration of the aromatic ring with nitric acid	-103.8
OCc1ccc2cc(F)oc2c1 + chlorine, ClCl = OC(Cl)c1ccc2cc(F)oc2c1 + hydrogen chloride, Cl	chlorination of a saturated carbon	-138.6
OCc1ccc2cc(F)oc2c1 + chlorine, ClCl = OCc1ccc2c(Cl)c(F)oc2c1 + hydrogen chloride, Cl	chlorination of the aromatic ring	-102.0
OCc1ccc2cc(F)oc2c1 + nitric acid, O[N+](=O)[O-] = O=[N+]([O-])c1cc(CO)cc2oc(F)cc12 + water, O	nitration of the aromatic ring with nitric acid	-126.2
OCc1ccc2cc(F)oc2c1 + nitric acid, O[N+](=O)[O-] = O=[N+]([O-])c1c(CO)ccc2cc(F)oc12 + water, O	nitration of the aromatic ring with nitric acid	-103.5
OCc1ccc2cc(F)oc2c1 + methane, C = methanol, CO + Cc1ccc2cc(F)oc2c1	exchange of groups with methane	19.9
OCc1ccc2cc(F)oc2c1 + chlorine, ClCl = OCc1cc(Cl)c2cc(F)oc2c1 + hydrogen chloride, Cl	chlorination of the aromatic ring	-122.3
OCc1ccc2cc(F)oc2c1 = O=Cc1ccc2cc(F)oc2c1 + hydrogen, [H][H]	loss of hydrogen from the alcohol	55.0
OCc1ccc2cc(S)oc2c1 = O=Cc1ccc2cc(S)oc2c1 + hydrogen, [H][H]	loss of hydrogen from the alcohol	55.8
OCc1ccc2cc(S)oc2c1 + chlorine, ClCl = OCc1ccc2c(Cl)c(S)oc2c1 + hydrogen chloride, Cl	chlorination of the aromatic ring	-111.1
OCc1ccc2cc(S)oc2c1 + chlorine, ClCl = OCc1cc(Cl)c2cc(S)oc2c1 + hydrogen chloride, Cl	chlorination of the aromatic ring	-122.9
OCc1ccc2cc(S)oc2c1 + nitric acid, O[N+](=O)[O-] = O=[N+]([O-])c1c(CO)ccc2cc(S)oc12 + water, O	nitration of the aromatic ring with nitric acid	-106.1
OCc1ccc2cc(S)oc2c1 + nitric acid, O[N+](=O)[O-] = O=[N+]([O-])c1c(S)oc2cc(CO)ccc12 + water, O	nitration of the aromatic ring with nitric acid	-124.3
OCc1ccc2cc(S)oc2c1 + methane, C = methanol, CO + Cc1ccc2cc(S)oc2c1	exchange of groups with methane	19.8
OCc1ccc2cc(S)oc2c1 + chlorine, ClCl = OC(Cl)c1ccc2cc(S)oc2c1 + hydrogen chloride, Cl	chlorination of a saturated carbon	-138.2